**Conformers of C#Cc1csc(C(=O)OC)n1, computed (isolated molecules, atoms numbered as in the SMILES, hydrogens last, from a machine-learned potential, ±0.004 eV)**

conformer	shape	energy above the lowest (eV)
1	S5-C6-C7-O8 0°; C6-C7-O9-C10 -180°	0.000
2	S5-C6-C7-O8 -180°; C6-C7-O9-C10 -180°	0.043
3	S5-C6-C7-O8 -8°; C6-C7-O9-C10 -7°	0.279